Conformers, computed (isolated molecules, atoms numbered as in the SMILES, hydrogens last, ±0.1 kcal/mol):

CP(C)OCCc1nonc1Nc1nnccc1C(F)F

conformer  shape                                                                                                                           energy above the lowest (kcal/mol)
1          C1-P2-O4-C5 -154°; P2-O4-C5-C6 -173°; O4-C5-C6-C7 66°; C5-C6-C7-N8 107°; N10-C11-N12-C13 -5°; hydrogen bond N12-H···O4 1.95 Å   0.00
2          C1-P2-O4-C5 -170°; P2-O4-C5-C6 162°; O4-C5-C6-C7 75°; C5-C6-C7-N8 154°; N10-C11-N12-C13 4°; hydrogen bond N12-H···O4 1.84 Å     2.87
3          C1-P2-O4-C5 113°; P2-O4-C5-C6 -91°; O4-C5-C6-C7 169°; C5-C6-C7-N8 121°; N10-C11-N12-C13 135°                                    4.09
4          C1-P2-O4-C5 156°; P2-O4-C5-C6 153°; O4-C5-C6-C7 -66°; C5-C6-C7-N8 -35°; N10-C11-N12-C13 -130°                                   5.01
5          C1-P2-O4-C5 -147°; P2-O4-C5-C6 161°; O4-C5-C6-C7 -63°; C5-C6-C7-N8 -107°; N10-C11-N12-C13 17°; hydrogen bond N12-H···O4 2.05 Å  5.44

N#Cc1ccc(NS(=O)(=O)[C@@H]2CS[C@H]3CCC[C@@H]32)cc1

conformer  shape                                                     energy above the lowest (kcal/mol)
1          C5-C6-N7-S8 143°; C6-N7-S8-O9 59°; N7-S8-C11-C12 -55°     0.00
2          C5-C6-N7-S8 137°; C6-N7-S8-O9 -170°; N7-S8-C11-C12 -55°   0.01
3          C5-C6-N7-S8 37°; C6-N7-S8-O9 171°; N7-S8-C11-C12 -173°    0.02
4          C5-C6-N7-S8 -142°; C6-N7-S8-O9 173°; N7-S8-C11-C12 -172°  0.04

N#Cc1ccc(NS(=O)(=O)[C@@H]2CS[C@H]3CCC[C@H]32)cc1

conformer  shape                                                     energy above the lowest (kcal/mol)
1          C5-C6-N7-S8 146°; C6-N7-S8-O9 60°; N7-S8-C11-C12 -59°     0.00
2          C5-C6-N7-S8 -137°; C6-N7-S8-O9 -179°; N7-S8-C11-C12 -64°  0.64
3          C5-C6-N7-S8 -153°; C6-N7-S8-O9 175°; N7-S8-C11-C12 -174°  1.10
4          C5-C6-N7-S8 -137°; C6-N7-S8-O9 -48°; N7-S8-C11-C12 -63°   1.88
5          C5-C6-N7-S8 -101°; C6-N7-S8-O9 153°; N7-S8-C11-C12 -58°   2.73